Calculated deprotonation enthalpies (isolated molecules, 298.15 K, ±0.5 kcal/mol)

NC(=O)C1=NCCO1

ion formed: atom | deprotonation enthalpy (kcal/mol)
[NH-]C(=O)C1=NCCO1: N | 357.5

NC1=NCCO1

[NH-]C1=NCCO1: N | 363.1

OB(O)C1=NCCO1

[O-]B(O)C1=NCCO1: O | 354.8

OCC1=NCCO1

[O-]CC1=NCCO1: O | 374.1

CC(=O)C1CCCCO1

[CH2-]C(=O)C1CCCCO1: C | 366.8
CC(=O)[C-]1CCCCO1: C | 368.1

CC1CCCC(C=O)O1

CC1CCC[C-](C=O)O1: C | 364.7

CC1CCCC(CN)O1

CC1CCCC(C[NH-])O1: N | 395.3